## Computed enthalpies of isomers of C3H7FN2 (gas phase, 298.15 K, from a machine-learned potential, ±0.007 eV)

isomer,enthalpy above the lowest of these (eV)
NC/C=N/CF,0.000
NC/C=N\CF,0.233